## Deprotonation enthalpies of CN(C)c1cc[nH]c(=O)c1, calculated (isolated molecules, 298.15 K, ±2 kJ/mol)

| ion formed | atom | deprotonation enthalpy (kJ/mol) |
| --- | --- | --- |
| CN(C)c1cc[n-]c(=O)c1 | N | 1468 |